## Interaction energies, calculated (gas phase, molecules kept rigid in the shapes that they have in contact, zero with the same shapes far apart, ±0.1 kcal/mol)

### O=N[C@@H](O)C[SiH3] and N, H···N

distance (Å)	energy (kcal/mol)
1.45	-3.2
1.65	-8.4
1.85	-9.6
2.05	-9.0
2.25	-7.8
2.55	-5.9
2.85	-4.3
3.35	-2.6
3.85	-1.6
4.85	-0.7
5.85	-0.3
7.85	-0.1

### Cc1ccccc1 and OCCO, C···C

distance (Å)	energy (kcal/mol)
3.06	-2.6
3.26	-4.9
3.46	-5.4
3.66	-5.1
3.86	-4.5
4.16	-3.5
4.46	-2.7
4.96	-1.7
5.46	-1.1
6.46	-0.5
7.46	-0.3
9.46	-0.1

### S and c1ccc2[nH]ccc2c1, S···C

distance (Å)	energy (kcal/mol)
3.22	-2.3
3.42	-4.1
3.62	-4.6
3.82	-4.3
4.02	-3.8
4.32	-3.0
4.62	-2.3
5.12	-1.4
5.62	-0.9
6.62	-0.4
7.62	-0.2
9.62	-0.1

### CC#CC(C)=O and C=C, C···C

distance (Å)	energy (kcal/mol)
3.21	-1.5
3.41	-2.5
3.61	-2.7
3.81	-2.6
4.01	-2.3
4.31	-1.8
4.61	-1.4
5.11	-0.9
5.61	-0.5
6.61	-0.2
7.61	-0.1
9.61	0.0

### C=C/C=C/C=C and CO, C···H

distance (Å)	energy (kcal/mol)
2.11	-1.7
2.31	-3.4
2.51	-3.7
2.71	-3.5
2.91	-3.1
3.21	-2.4
3.51	-1.8
4.01	-1.1
4.51	-0.7
5.51	-0.3
6.51	-0.2
8.51	-0.1

### O=C(CO)CS and C1CCOC1, C···O

distance (Å)	energy (kcal/mol)
2.47	-4.6
2.67	-8.0
2.87	-8.8
3.07	-8.3
3.27	-7.4
3.57	-5.8
3.87	-4.5
4.37	-2.8
4.87	-1.8
5.87	-0.8
6.87	-0.4
8.87	-0.2